Electron affinities of radicals (calculated, gas phase, 298.15 K, ±0.6 kcal/mol)

{"radical": "c1ccc2c(C[N]C3CCCC3)cccc2c1", "anion": "c1ccc2c(C[N-]C3CCCC3)cccc2c1", "electron_affinity_kcal_per_mol": 28.4}
{"radical": "c1ccc2c(CSC3CCC4CCCCC[N]C43)cccc2c1", "anion": "c1ccc2c(CSC3CCC4CCCCC[N-]C43)cccc2c1", "electron_affinity_kcal_per_mol": 29.7}
{"radical": "c1ccc(SCC2C[N]2)cc1", "anion": "c1ccc(SCC2C[N-]2)cc1", "electron_affinity_kcal_per_mol": 32.7}